## Bond dissociation enthalpies (computed, gas phase, 298.15 K, some bonds left out, machine-learned potential, ±2 kJ/mol)

### CC(C)CCS(C)(=O)=O

bond: radicals formed | bond dissociation enthalpy (kJ/mol)
C-S: CC(C)CC[S](=O)=O + [CH3] | 298.4
C-S: [CH2]CC(C)C + C[S](=O)=O | 302.9
C-C: C[CH]C + [CH2]CS(C)(=O)=O | 363.5
C-C: [CH3] + C[CH]CCS(C)(=O)=O | 370.8
C-C: [CH2]C(C)C + [CH2]S(C)(=O)=O | 387.9
C-H: C[C](C)CCS(C)(=O)=O + [H] | 404.3
C-H: CC(C)[CH]CS(C)(=O)=O + [H] | 409.6
C-H: CC(C)C[CH]S(C)(=O)=O + [H] | 416.6
C-H: [CH2]C(C)CCS(C)(=O)=O + [H] | 426.3
C-H: [CH2]S(=O)(=O)CCC(C)C + [H] | 438.0

### OCc1ccnc(Br)c1

C-Br: OCc1c[c]ncc1 + [Br] | 324.9
C-O: [OH] + [CH2]c1ccnc(Br)c1 | 343.2
C-H: O[CH]c1ccnc(Br)c1 + [H] | 345.5
C-C: [CH2]O + Brc1c[c]ccn1 | 414.8
O-H: [O]Cc1ccnc(Br)c1 + [H] | 440.7
C-H: OCc1c[c]nc(Br)c1 + [H] | 453.6
C-H: OCc1[c]cnc(Br)c1 + [H] | 477.0
C-H: OCc1[c]c(Br)ncc1 + [H] | 477.8

### O=[N+]([O-])NC=CBr

N-N: O=[N+][O-] + [NH]C=CBr | 141.1
C-Br: [CH]=CN[N+](=O)[O-] + [Br] | 345.5
N-H: O=[N+]([O-])[N]C=CBr + [H] | 371.1
C-N: [NH][N+](=O)[O-] + [CH]=CBr | 429.1
C-H: O=[N+]([O-])N[C]=CBr + [H] | 461.9
C-H: O=[N+]([O-])NC=[C]Br + [H] | 471.3

### C=CCOC(=O)C(N)S

C-S: C=CCOC(=O)[CH]N + [SH] | 235.7
C-N: C=CCOC(=O)[CH]S + [NH2] | 304.7
C-H: C=CCOC(=O)[C](N)S + [H] | 333.7
C-C: C=CCO[C]=O + N[CH]S | 348.3
C-H: C=C[CH]OC(=O)C(N)S + [H] | 359.5
S-H: C=CCOC(=O)C(N)[S] + [H] | 371.3
C-C: [CH]=C + [CH2]OC(=O)C(N)S | 423.2
C-O: C=CC[O] + NC(S)[C]=O | 424.7
N-H: C=CCOC(=O)C([NH])S + [H] | 425.9
C-H: C=[C]COC(=O)C(N)S + [H] | 461.8
C-H: [CH]=CCOC(=O)C(N)S + [H] | 468.9